Conformers (calculated, gas phase, atoms numbered as in the SMILES, hydrogens last, ±0.1 kcal/mol):

C=CCCC(=O)/N=C/Cl

conformer	shape	relative energy (kcal/mol)
1	C1-C2-C3-C4 121°; C2-C3-C4-C5 -59°; C3-C4-C5-O6 129°; C4-C5-N7-C8 130°	0.00
2	C1-C2-C3-C4 -5°; C2-C3-C4-C5 -63°; C3-C4-C5-O6 138°; C4-C5-N7-C8 125°	0.05
3	C1-C2-C3-C4 -115°; C2-C3-C4-C5 -67°; C3-C4-C5-O6 -10°; C4-C5-N7-C8 -132°	0.54
4	C1-C2-C3-C4 117°; C2-C3-C4-C5 177°; C3-C4-C5-O6 -6°; C4-C5-N7-C8 -136°	0.73
5	C1-C2-C3-C4 0°; C2-C3-C4-C5 180°; C3-C4-C5-O6 0°; C4-C5-N7-C8 -178°	1.83

C=CCCC(=O)/N=C/F

conformer	shape	relative energy (kcal/mol)
1	C1-C2-C3-C4 122°; C2-C3-C4-C5 -59°; C3-C4-C5-O6 129°; C4-C5-N7-C8 130°	0.00
2	C1-C2-C3-C4 116°; C2-C3-C4-C5 68°; C3-C4-C5-O6 10°; C4-C5-N7-C8 133°	0.40
3	C1-C2-C3-C4 117°; C2-C3-C4-C5 177°; C3-C4-C5-O6 -6°; C4-C5-N7-C8 -135°	0.58
4	C1-C2-C3-C4 -114°; C2-C3-C4-C5 -69°; C3-C4-C5-O6 -4°; C4-C5-N7-C8 133°	0.61
5	C1-C2-C3-C4 0°; C2-C3-C4-C5 180°; C3-C4-C5-O6 0°; C4-C5-N7-C8 -179°	1.81